Calculated bonds broken and formed (gas phase, 298.15 K, bond dissociation enthalpies in kJ/mol, machine-learned potential, ±2 kJ/mol)

NC(=O)c1cc(F)n[nH]1 + S (hydrogen sulfide) -> NC(=O)c1cc(S)n[nH]1 + F (hydrogen fluoride); broken C-F in NC(=O)c1cc(F)n[nH]1 541.6, S-H in S (hydrogen sulfide) 380.5; formed C-S in NC(=O)c1cc(S)n[nH]1 386.4, F-H in F (hydrogen fluoride) 570.3; ΔH 922.1 - 956.7 = -34.6 kJ/mol